Computed enthalpies of isomers (isolated molecules, 298.15 K, ±0.012 eV)

C16H14N2

isomer	relative enthalpy (eV)
N#CC/C=C\c1cccc(-c2ccc(N)cc2)c1	0.052
N#CC/C=C/c1cccc(-c2ccc(N)cc2)c1	0.000

C10H19NO3

isomer	relative enthalpy (eV)
OC[C@@H](/C=N/O)[C@@H]1CCCCC[C@H]1O	0.011
OC[C@@H](/C=N/O)[C@H]1CCCCC[C@H]1O	0.000
OC[C@@H](/C=N/O)[C@H]1CCCCC[C@@H]1O	0.053
OC[C@@H](/C=N/O)[C@@H]1CCCCC[C@@H]1O	0.110

C12H14N2O4

isomer	relative enthalpy (eV)
C=COc1ccc(C(=O)O[C@@H]2C[C@@H](O)[C@@H]2C)nn1	0.025
C=COc1ccc(C(=O)O[C@@H]2C[C@@H](O)[C@H]2C)nn1	0.046
C=COc1ccc(C(=O)O[C@@H]2C[C@H](O)[C@H]2C)nn1	0.000
C=COc1ccc(C(=O)O[C@@H]2C[C@H](O)[C@@H]2C)nn1	0.037